**Enthalpies of homolysis (calculated, isolated molecules, 298.15 K, some bonds left out, ±0.6 kcal/mol)**

COc1ccc(OCCNN)cc1:

bond: radicals formed; enthalpy of homolysis (kcal/mol)
C-H: COc1[c]cc(OCCNN)cc1 + [H]; 113.4
C-H: COc1c[c]c(OCCNN)cc1 + [H]; 112.6
C-O: C[O] + NNCCOc1cc[c]cc1; 101.1
C-O: COc1cc[c]cc1 + NNCC[O]; 98.5
C-H: [CH2]Oc1ccc(OCCNN)cc1 + [H]; 98.1
C-H: COc1ccc(O[CH]CNN)cc1 + [H]; 96.4
C-H: COc1ccc(OC[CH]NN)cc1 + [H]; 92.4
N-H: COc1ccc(OCCN[NH])cc1 + [H]; 81.5
C-C: [CH2]Oc1ccc(OC)cc1 + [CH2]NN; 80.8
N-H: COc1ccc(OCC[N]N)cc1 + [H]; 80.3
C-N: [CH2]COc1ccc(OC)cc1 + [NH]N; 68.5
N-N: COc1ccc(OCC[NH])cc1 + [NH2]; 65.1
C-O: COc1ccc([O])cc1 + [CH2]CNN; 63.3
C-O: [CH3] + NNCCOc1ccc([O])cc1; 60.4

COc1ccc(Oc2ccc[nH]2)nc1:

C-H: COc1ccc(Oc2[c]cc[nH]2)nc1 + [H]; 120.7
C-H: COc1ccc(Oc2cc[c][nH]2)nc1 + [H]; 119.9
C-H: COc1ccc(Oc2c[c]c[nH]2)nc1 + [H]; 119.2
C-H: COc1c[c]c(Oc2ccc[nH]2)nc1 + [H]; 115.0
C-H: COc1[c]cc(Oc2ccc[nH]2)nc1 + [H]; 113.2
C-H: COc1[c]nc(Oc2ccc[nH]2)cc1 + [H]; 107.9
C-O: C[O] + [c]1ccc(Oc2ccc[nH]2)nc1; 102.1
C-H: [CH2]Oc1ccc(Oc2ccc[nH]2)nc1 + [H]; 98.0
C-O: COc1ccc([O])nc1 + [c]1ccc[nH]1; 87.3
N-H: COc1ccc(OC2=CC=C[N]2)nc1 + [H]; 86.9
C-O: COc1cc[c]nc1 + [O]c1ccc[nH]1; 62.7
C-O: [CH3] + [O]c1ccc(Oc2ccc[nH]2)nc1; 61.9

COc1ccc(S(=O)(=O)NC2SC2CC(=O)c2ccccc2)nn1:

C-H: COc1c[c]c(S(=O)(=O)NC2SC2CC(=O)c2ccccc2)nn1 + [H]; 114.3
C-H: COc1[c]cc(S(=O)(=O)NC2SC2CC(=O)c2ccccc2)nn1 + [H]; 113.5
C-H: COc1ccc(S(=O)(=O)NC2SC2CC(=O)c2[c]cccc2)nn1 + [H]; 113.5
C-H: COc1ccc(S(=O)(=O)NC2SC2CC(=O)c2cc[c]cc2)nn1 + [H]; 113.0
C-H: COc1ccc(S(=O)(=O)NC2SC2CC(=O)c2c[c]ccc2)nn1 + [H]; 112.7
C-O: C[O] + O=C(CC1SC1NS(=O)(=O)c1cc[c]nn1)c1ccccc1; 107.0
C-C: COc1ccc(S(=O)(=O)NC2SC2C[C]=O)nn1 + [c]1ccccc1; 100.1
C-H: COc1ccc(S(=O)(=O)N[C]2SC2CC(=O)c2ccccc2)nn1 + [H]; 99.1
C-H: [CH2]Oc1ccc(S(=O)(=O)NC2SC2CC(=O)c2ccccc2)nn1 + [H]; 98.6
C-H: COc1ccc(S(=O)(=O)NC2S[C]2CC(=O)c2ccccc2)nn1 + [H]; 95.5
C-N: COc1ccc(S([NH])(=O)=O)nn1 + O=C(CC1[CH]S1)c1ccccc1; 94.7
C-C: COc1ccc(S(=O)(=O)NC2[CH]S2)nn1 + [CH2]C(=O)c1ccccc1; 89.0
C-H: COc1ccc(S(=O)(=O)NC2SC2[CH]C(=O)c2ccccc2)nn1 + [H]; 88.5
C-S: COc1cc[c]nn1 + O=C(CC1SC1N[S](=O)=O)c1ccccc1; 81.8
C-O: [CH3] + [O]c1ccc(S(=O)(=O)NC2SC2CC(=O)c2ccccc2)nn1; 77.7

COc1ccc([N+](=O)[O-])cc1C:

C-H: COc1c[c]c([N+](=O)[O-])cc1C + [H]; 115.5
C-H: COc1ccc([N+](=O)[O-])[c]c1C + [H]; 115.3
C-H: COc1[c]cc([N+](=O)[O-])cc1C + [H]; 113.1
C-C: COc1[c]cc([N+](=O)[O-])cc1 + [CH3]; 104.8
C-O: C[O] + Cc1[c]ccc([N+](=O)[O-])c1; 103.9
C-H: [CH2]Oc1ccc([N+](=O)[O-])cc1C + [H]; 98.4
C-H: [CH2]c1cc([N+](=O)[O-])ccc1OC + [H]; 90.3
C-N: COc1cc[c]cc1C + O=[N+][O-]; 75.9
C-O: [CH3] + Cc1cc([N+](=O)[O-])ccc1[O]; 66.5

COc1ccc2c(c1)SCCCC2C(O)c1ccccn1:

C-H: COc1ccc2c(c1)SCCCC2C(O)c1cc[c]cn1 + [H]; 114.0
C-H: COc1[c]cc2c(c1)SCCCC2C(O)c1ccccn1 + [H]; 113.4
C-H: COc1ccc2c(c1)SCCCC2C(O)c1[c]cccn1 + [H]; 113.0
C-H: COc1[c]c2c(cc1)C(C(O)c1ccccn1)CCCS2 + [H]; 112.8
C-H: COc1c[c]c2c(c1)SCCCC2C(O)c1ccccn1 + [H]; 112.0
C-H: COc1ccc2c(c1)SCCCC2C(O)c1c[c]ccn1 + [H]; 111.6
C-H: COc1ccc2c(c1)SCCCC2C(O)c1ccc[c]n1 + [H]; 108.3
O-H: COc1ccc2c(c1)SCCCC2C([O])c1ccccn1 + [H]; 107.8
C-O: C[O] + OC(c1ccccn1)C1CCCSc2c[c]ccc21; 101.6
C-C: COc1ccc2c(c1)SCCCC2[CH]O + [c]1ccccn1; 99.2
C-H: COc1ccc2c(c1)SCC[CH]C2C(O)c1ccccn1 + [H]; 98.0
C-H: [CH2]Oc1ccc2c(c1)SCCCC2C(O)c1ccccn1 + [H]; 96.8
C-H: COc1ccc2c(c1)SC[CH]CC2C(O)c1ccccn1 + [H]; 96.1
C-H: COc1ccc2c(c1)S[CH]CCC2C(O)c1ccccn1 + [H]; 91.8
C-H: COc1ccc2c(c1)SCCC[C]2C(O)c1ccccn1 + [H]; 91.7
C-O: COc1ccc2c(c1)SCCCC2[CH]c1ccccn1 + [OH]; 86.9
C-H: COc1ccc2c(c1)SCCCC2[C](O)c1ccccn1 + [H]; 79.0
C-O: [CH3] + [O]c1ccc2c(c1)SCCCC2C(O)c1ccccn1; 63.7
C-C: COc1ccc2c(c1)SCCC[CH]2 + O[CH]c1ccccn1; 59.6

COc1ccc2nccnc2c1:

C-H: COc1[c]c2nccnc2cc1 + [H]; 115.0
C-H: COc1c[c]c2nccnc2c1 + [H]; 114.8
C-H: COc1[c]cc2nccnc2c1 + [H]; 114.5
C-H: COc1ccc2n[c]cnc2c1 + [H]; 106.8
C-H: COc1ccc2nc[c]nc2c1 + [H]; 106.3
C-O: C[O] + [c]1ccc2nccnc2c1; 103.7
C-H: [CH2]Oc1ccc2nccnc2c1 + [H]; 98.4
C-O: [CH3] + [O]c1ccc2nccnc2c1; 66.6

COc1ccc2nnc(Br)nc2c1OC1CCCOC1:

C-H: COc1c[c]c2nnc(Br)nc2c1OC1CCCOC1 + [H]; 115.6
C-H: COc1[c]cc2nnc(Br)nc2c1OC1CCCOC1 + [H]; 112.3
C-H: COc1ccc2nnc(Br)nc2c1OC1[CH]CCOC1 + [H]; 100.6
C-H: COc1ccc2nnc(Br)nc2c1OC1C[CH]COC1 + [H]; 100.3
C-O: C[O] + Brc1nnc2cc[c]c(OC3CCCOC3)c2n1; 100.2
C-H: COc1ccc2nnc(Br)nc2c1O[C]1CCCOC1 + [H]; 98.4
C-O: COc1[c]c2nc(Br)nnc2cc1 + [O]C1CCCOC1; 98.0
C-H: COc1ccc2nnc(Br)nc2c1OC1[CH]OCCC1 + [H]; 97.7
C-H: [CH2]Oc1ccc2nnc(Br)nc2c1OC1CCCOC1 + [H]; 97.7
C-H: COc1ccc2nnc(Br)nc2c1OC1CC[CH]OC1 + [H]; 96.6
C-Br: COc1ccc2nn[c]nc2c1OC1CCCOC1 + [Br]; 78.7
C-O: COc1ccc2nnc(Br)nc2c1[O] + [CH]1CCCOC1; 63.0
C-O: [CH3] + [O]c1ccc2nnc(Br)nc2c1OC1CCCOC1; 59.9

COc1ccc2onc(C#CBr)c2c1S(N)(=O)=O:

C-C: COc1ccc2on[c]c2c1S(N)(=O)=O + [C]#CBr; 137.9
C-H: COc1c[c]c2onc(C#CBr)c2c1S(N)(=O)=O + [H]; 115.9
C-H: COc1[c]cc2onc(C#CBr)c2c1S(N)(=O)=O + [H]; 114.5
N-H: COc1ccc2onc(C#CBr)c2c1S([NH])(=O)=O + [H]; 108.7
C-H: [CH2]Oc1ccc2onc(C#CBr)c2c1S(N)(=O)=O + [H]; 99.8
C-O: C[O] + NS(=O)(=O)c1[c]ccc2onc(C#CBr)c12; 99.1
C-Br: [C]#Cc1noc2ccc(OC)c(S(N)(=O)=O)c12 + [Br]; 96.9
C-S: COc1[c]c2c(C#CBr)noc2cc1 + N[S](=O)=O; 79.7
N-S: COc1ccc2onc(C#CBr)c2c1[S](=O)=O + [NH2]; 77.4
C-O: [CH3] + NS(=O)(=O)c1c([O])ccc2onc(C#CBr)c12; 62.8